Electron affinities of radicals (computed, isolated molecules, 298.15 K, from a machine-learned potential, ±0.6 kcal/mol)

radical: anion; electron affinity (kcal/mol)
CN(C)C1(N=CC2=C[N]C=N2)CCC1Cl: CN(C)C1(N=Cc2c[n-]cn2)CCC1Cl; 70.4